Deprotonation enthalpies, calculated (gas phase, 298.15 K, machine-learned potential, ±2 kJ/mol):

CC(C)N1CC(F)CC1=O:

ion formed,atom,deprotonation enthalpy (kJ/mol)
CC(C)N1CC(F)[CH-]C1=O,C,1516.4

CC(C)N1CC(N)CC1=O:

ion formed,atom,deprotonation enthalpy (kJ/mol)
CC(C)N1CC(N)[CH-]C1=O,C,1551.2
CC(C)N1CC([NH-])CC1=O,N,1604.0

CC(C)N1CC(O)CC1=O:

ion formed,atom,deprotonation enthalpy (kJ/mol)
CC(C)N1CC([O-])CC1=O,O,1519.6
CC(C)N1CC(O)[CH-]C1=O,C,1526.5

CC(C)N1CC(S)CC1=O:

ion formed,atom,deprotonation enthalpy (kJ/mol)
CC(C)N1CC([S-])CC1=O,S,1433.9
CC(C)N1CC(S)[CH-]C1=O,C,1523.8